Heats of reaction (computed, gas phase, 298.15 K, from a machine-learned potential, ±0.6 kcal/mol)

reaction,heat of reaction (kcal/mol),Gibbs energy of reaction (kcal/mol)
C=CCC(=O)OCC#N + O (water) → C=CCC(=O)OCC(N)=O,-22.2,-10.8
C=CCC(=O)OCC#N + ClCl (chlorine) → C=CCC(=O)OC(Cl)C#N + Cl (hydrogen chloride),-24.2,-23.7
C=CCC(=O)OCC#N + BrBr (bromine) → N#CCOC(=O)CC(Br)CBr,-29.4,-17.4
C=CCC(=O)OCC#N + O (water) → N#CCOC(=O)CCCO,-10.5,1.3
C=CCC(=O)OCC#N + Cl (hydrogen chloride) → CC(Cl)CC(=O)OCC#N,-17.8,-6.6
C=CCC(=O)OCC#N + Br (hydrogen bromide) → CC(Br)CC(=O)OCC#N,-19.4,-8.2
C=CCC(=O)OCC#N + Cl (hydrogen chloride) → N#CCOC(=O)CCCCl,-16.3,-5.0
C=CCC(=O)OCC#N + C (methane) → C=CCC (1-butene) + N#CCOC=O,9.7,7.8
C=CCC(=O)O + C (methane) → C=C (ethylene) + CCC(=O)O (propionic acid),3.7,2.9
C=CCC(=O)O + C (methane) → C=CC (propene) + CC(=O)O (acetic acid),1.2,-0.9
C=CCC(=O)O + BrBr (bromine) → O=C(O)CC(Br)CBr,-29.4,-17.9
C=CCC(=O)O + Cl (hydrogen chloride) → CC(Cl)CC(=O)O,-17.9,-6.9
C=CCC(=O)O + O (water) → O=C(O)CCCO,-10.5,1.4
C=CCC(=O)O → C=CC (propene) + O=C=O (carbon dioxide),-7.9,-18.0
C=CCC(=O)O + O (water) → CC(O)CC(=O)O,-15.5,-3.6
C=CCC(=O)O + Br (hydrogen bromide) → CC(Br)CC(=O)O,-19.6,-8.6
CSC=CC(O)C1CO1 + O (water) → CSC=CC(O)C(O)CO,-23.0,-11.9
CSC=CC(O)C1CO1 + OO (hydrogen peroxide) → CS(=O)C=CC(O)C1CO1 + O (water),-51.4,-49.6
CSC=CC(O)C1CO1 + Cl (hydrogen chloride) → CSCC(Cl)C(O)C1CO1,-13.1,-2.2
CSC=CC(O)C1CO1 + [H][H] (hydrogen) → CSCCC(O)C1CO1,-28.8,-19.9
CSC=CC(O)C1CO1 + BrBr (bromine) → CSC(Br)C(Br)C(O)C1CO1,-26.4,-14.4
CSC=CC(O)C1CO1 + O (water) → CSCC(O)C(O)C1CO1,-12.5,-0.8
CSC=CC(O)C1CO1 → CSC=CC=C1CO1 + O (water),14.1,2.2